Computed positions (Å) and forces (kJ/mol/Å, ±0.9), distorted molecules. Atoms in the order of the SMILES, hydrogens last

C#Cc1nccc(CO)n1

Energy above the relaxed shape: 989.5 kJ/mol

atom  x (Å)   y (Å)   z (Å)   Fx (kJ/mol/Å)  Fy (kJ/mol/Å)  Fz (kJ/mol/Å)
C1    3.316   -0.268  -1.699  2506.5         256.4          -1454.7
C2    2.444   -0.302  -1.113  -1458.0        -105.9         1011.1
C3    1.410   -0.576  -0.413  -1503.8        -238.2         552.4
N4    0.750   -1.852  -0.014  1462.7         244.6          -514.1
C5    -0.345  -2.001  0.427   -434.0         -492.0         212.5
C6    -1.255  -1.108  0.445   -553.8         677.4          326.1
C7    -0.815  0.235   0.198   -314.4         -156.9         118.7
C8    -1.623  1.599   0.427   -1027.0        -2177.5        1212.8
O9    -1.154  2.465   -0.007  1492.4         2396.7         -1218.3
N10   0.324   0.436   -0.259  714.8          117.9          -208.5
H11   4.498   -0.031  -2.099  -433.2         -102.8         105.1
H12   -0.593  -3.003  0.714   -19.1          -69.7          42.3
H13   -2.102  -1.164  1.185   26.6           -40.3          -150.5
H14   -2.509  1.466   -0.085  -332.4         -158.3         -8.4
H15   -1.784  1.716   1.593   -31.1          -105.0         -95.1
H16   -0.206  2.425   -0.330  -96.2          -46.3          68.6

CCC(=N)OC(F)(F)F

Energy above the relaxed shape: 344.1 kJ/mol

atom  x (Å)   y (Å)   z (Å)   Fx (kJ/mol/Å)  Fy (kJ/mol/Å)  Fz (kJ/mol/Å)
C1    1.669   0.793   -0.291  646.9          636.4          20.6
C2    1.091   -0.270  -0.926  -1117.9        318.3          -236.2
C3    -0.322  -0.591  -0.102  603.8          -710.2         141.1
N4    -0.413  -1.776  0.571   -526.4         717.4          -94.6
O5    -1.065  0.443   0.052   17.7           269.7          -48.7
C6    -2.090  0.323   0.853   -267.5         -34.9          207.5
F7    -2.762  1.514   0.845   39.1           -185.8         -52.0
F8    -2.768  -0.746  0.394   -119.7         140.8          68.6
F9    -1.833  0.094   2.162   22.1           23.1           -127.4
H10   2.703   1.189   -0.902  -264.1         -75.4          86.5
H11   1.181   1.770   -0.037  -36.2          -123.4         -77.7
H12   2.241   0.609   0.576   8.3            -100.9         145.1
H13   0.460   0.031   -1.939  216.0          -41.8          172.8
H14   1.468   -1.129  -1.079  327.1          -554.1         -78.8
H15   0.347   -2.275  0.441   450.9          -279.4         -126.7